Bonds broken and formed, calculated (gas phase, 298.15 K, bond dissociation enthalpies in kJ/mol, from a machine-learned potential, ±2 kJ/mol):

COC(=O)CSCSC + methane, C -> methyl acetate, COC(C)=O + CSCSC; broken C-C in COC(=O)CSCSC 360.8, C-H in methane, C 438.0; formed C-C in methyl acetate, COC(C)=O 395.3, C-H in CSCSC 395.1; ΔH 798.8 - 790.4 = 8.4 kJ/mol

COCSCC#N + chloromethane, CCl -> methane, C + N#CCSCOCCl; broken H-C in COCSCC#N 407.6, C-Cl in chloromethane, CCl 349.7; formed H-C in methane, C 438.0, C-Cl in N#CCSCOCCl 344.5; ΔH 757.3 - 782.5 = -25.2 kJ/mol